**Computed electron affinities of radicals (gas phase, 298.15 K, ±0.5 kcal/mol)**

| radical | anion | electron affinity (kcal/mol) |
| --- | --- | --- |
| [CH2]C(=O)c1cncc(CC)c1 | [CH2-]C(=O)c1cncc(CC)c1 | 51.9 |
| CCc1cncc(C([NH])=O)c1 | CCc1cncc(C([NH-])=O)c1 | 74.4 |
| CCc1cncc(C([O])=O)c1 | CCc1cncc(C(=O)[O-])c1 | 87.7 |